## Geometry and vibrations, calculated (gas phase, Å, at the energy minimum)

### CC(=O)OCNC(=O)OCC1CC1, C8H13NO4

26
CC(=O)OCNC(=O)OCC1CC1
C -3.2297 -0.8354 -2.6211
C -2.8328 0.3553 -1.8044
O -3.4869 0.8455 -0.9164
O -1.6247 0.8196 -2.1697
C -1.1845 1.9732 -1.4233
N -0.8732 1.6811 -0.0730
C 0.3756 1.2603 0.2816
O 1.3343 1.2479 -0.4536
O 0.3784 0.9026 1.5779
C 1.6340 0.4187 2.0922
C 1.7132 -1.0714 2.0244
C 2.1680 -1.7252 0.7508
C 3.0794 -1.6952 1.9448
H -3.0838 -0.6298 -3.6783
H -2.5889 -1.6745 -2.3556
H -4.2643 -1.0856 -2.4170
H -1.9696 2.7215 -1.4633
H -0.2864 2.3005 -1.9315
H -1.6279 1.5281 0.5720
H 1.6611 0.7698 3.1213
H 2.4459 0.8742 1.5285
H 0.9715 -1.5979 2.6089
H 1.7190 -2.6702 0.4872
H 2.3984 -1.0725 -0.0769
H 3.2458 -2.6126 2.4869
H 3.9282 -1.0281 1.9080

Harmonic vibrations (cm^-1): 21, 42, 52, 66, 80, 88, 99, 142, 204, 241, 293, 329, 355, 372, 440, 515, 564, 592, 617, 696, 705, 783, 793, 815, 852, 857, 910, 945, 954, 988, 1032, 1042, 1047, 1059, 1075, 1086, 1138, 1144, 1204, 1210, 1223, 1228, 1255, 1300, 1324, 1345, 1386, 1408, 1441, 1448, 1478, 1480, 1486, 1488, 1497, 1521, 1551, 1789, 1795, 3067, 3076, 3116, 3133, 3144, 3147, 3154, 3173, 3183, 3196, 3235, 3251, 3652
Zero-point energy: 565 kJ/mol
Entropy at 298.15 K (vibrations below 60 cm^-1 counted as 60): 500.5 J/(mol K)
Rotational constants (GHz): 1.461, 0.369, 0.339

### CC(=O)OCNC(=O)OCCN, C6H12N2O4

24
CC(=O)OCNC(=O)OCCN
C 1.3326 4.0433 0.9491
C 0.1677 3.1027 0.9387
O -0.7787 3.1686 0.1921
O 0.3021 2.1428 1.8708
C -0.8011 1.2140 1.9233
N -0.8799 0.3751 0.7844
C -0.1895 -0.8025 0.7379
O 0.3743 -1.3174 1.6718
O -0.2504 -1.3200 -0.5022
C 0.3815 -2.6049 -0.6442
C 0.2458 -2.9916 -2.0925
N -1.1607 -3.1774 -2.4293
H 2.2358 3.4982 0.6820
H 1.4742 4.4466 1.9489
H 1.1568 4.8420 0.2379
H -1.7188 1.7848 2.0217
H -0.6065 0.6054 2.7974
H -1.1951 0.7772 -0.0806
H -0.1252 -3.3204 0.0002
H 1.4244 -2.5248 -0.3436
H 0.7553 -2.2404 -2.7061
H 0.7649 -3.9399 -2.2324
H -1.2591 -3.4633 -3.3934
H -1.6508 -2.2982 -2.3319

Harmonic vibrations (cm^-1): 27, 35, 48, 68, 85, 94, 135, 152, 199, 239, 267, 318, 344, 375, 462, 497, 558, 566, 619, 702, 724, 795, 844, 863, 878, 927, 970, 990, 1038, 1046, 1075, 1115, 1141, 1151, 1206, 1215, 1256, 1273, 1303, 1344, 1349, 1401, 1409, 1446, 1453, 1480, 1487, 1488, 1507, 1510, 1553, 1660, 1788, 1803, 2998, 3067, 3073, 3088, 3116, 3134, 3143, 3183, 3196, 3513, 3598, 3651
Zero-point energy: 521 kJ/mol
Entropy at 298.15 K (vibrations below 60 cm^-1 counted as 60): 492.9 J/(mol K)
Rotational constants (GHz): 1.892, 0.375, 0.351

### CC(=O)OCNC(=O)OCCO, C6H11NO5

23
CC(=O)OCNC(=O)OCCO
C 4.1686 0.0056 1.2408
C 2.8717 -0.5172 1.7781
O 2.7454 -1.4269 2.5569
O 1.8240 0.1673 1.2763
C 0.5415 -0.3153 1.7226
N -0.4719 0.4633 1.1118
C -0.9047 0.1720 -0.1456
O -0.5945 -0.8243 -0.7628
O -1.7387 1.1233 -0.5797
C -2.2261 0.9900 -1.9332
C -3.2825 -0.0856 -2.1008
O -2.7715 -1.3578 -2.4175
H 4.9884 -0.5582 1.6702
H 4.1759 -0.0860 0.1569
H 4.2689 1.0610 1.4847
H 0.4315 -1.3535 1.4282
H 0.4876 -0.2244 2.8032
H -0.6714 1.3836 1.4593
H -2.6516 1.9684 -2.1370
H -1.3864 0.8061 -2.6018
H -3.9258 0.2043 -2.9315
H -3.9000 -0.1086 -1.1958
H -1.9779 -1.4873 -1.8832

Harmonic vibrations (cm^-1): 26, 35, 41, 56, 72, 92, 138, 196, 209, 232, 322, 341, 365, 457, 489, 512, 558, 569, 606, 652, 701, 796, 833, 928, 954, 960, 978, 1054, 1069, 1074, 1108, 1136, 1143, 1221, 1259, 1267, 1296, 1315, 1325, 1393, 1407, 1412, 1442, 1476, 1481, 1487, 1488, 1502, 1507, 1568, 1782, 1801, 3004, 3067, 3075, 3088, 3107, 3143, 3145, 3174, 3183, 3659, 3732
Zero-point energy: 488 kJ/mol
Entropy at 298.15 K (vibrations below 60 cm^-1 counted as 60): 488.3 J/(mol K)
Rotational constants (GHz): 2.442, 0.347, 0.339

### CC(=O)OCNC(=O)OCCl, C5H8ClNO4

19
CC(=O)OCNC(=O)OCCl
C 0.1409 0.8159 -3.3724
C -0.0003 -0.2268 -2.3086
O 0.7010 -1.1999 -2.1793
O -1.0256 0.0509 -1.4801
C -1.2316 -0.9354 -0.4528
N -0.1933 -0.9549 0.5150
C -0.2456 -0.1400 1.6014
O -1.1925 0.5216 1.9495
O 0.9292 -0.1929 2.2725
C 0.9273 0.6025 3.4459
Cl 2.5274 0.4678 4.1620
H 0.2917 1.7885 -2.9089
H 0.9810 0.5687 -4.0103
H -0.7753 0.8676 -3.9566
H -2.1576 -0.6457 0.0277
H -1.3065 -1.9104 -0.9231
H 0.6933 -1.3529 0.2583
H 0.1964 0.2331 4.1566
H 0.7401 1.6423 3.2032

Harmonic vibrations (cm^-1): 23, 41, 54, 73, 86, 120, 145, 160, 242, 298, 343, 383, 480, 560, 573, 622, 698, 707, 790, 834, 867, 964, 993, 1001, 1048, 1054, 1076, 1148, 1208, 1250, 1254, 1298, 1344, 1372, 1410, 1447, 1480, 1487, 1489, 1516, 1557, 1792, 1804, 3068, 3108, 3118, 3143, 3180, 3186, 3197, 3646
Zero-point energy: 375 kJ/mol
Entropy at 298.15 K (vibrations below 60 cm^-1 counted as 60): 469.5 J/(mol K)
Rotational constants (GHz): 2.003, 0.362, 0.336

### CC(=O)OCOC(=O)NCC(F)(F)F, C6H8F3NO4

22
CC(=O)OCOC(=O)NCC(F)(F)F
C -1.5894 1.0588 3.7373
C -0.5299 0.1878 3.1390
O -0.3266 -0.9647 3.4026
O 0.2040 0.8903 2.2321
C 1.2115 0.1586 1.5695
O 0.6594 -0.5885 0.5084
C 0.4747 0.1073 -0.6443
O 0.8203 1.2455 -0.8293
N -0.1709 -0.6815 -1.5419
C -0.3676 -0.2436 -2.8916
C 0.6425 -0.8532 -3.8383
F 0.4291 -0.4265 -5.0848
F 0.5479 -2.1911 -3.8462
F 1.8939 -0.5467 -3.5043
H -1.1245 1.9084 4.2330
H -2.2277 1.4482 2.9474
H -2.1729 0.4829 4.4458
H 1.6580 -0.5668 2.2385
H 1.9116 0.8924 1.1896
H -0.3309 -1.6400 -1.2897
H -0.2540 0.8367 -2.9224
H -1.3585 -0.5143 -3.2505

Harmonic vibrations (cm^-1): 26, 28, 44, 49, 60, 78, 85, 137, 190, 245, 270, 318, 354, 374, 438, 470, 496, 536, 545, 594, 626, 672, 674, 714, 788, 848, 852, 901, 1007, 1020, 1058, 1074, 1093, 1183, 1197, 1204, 1217, 1239, 1276, 1315, 1342, 1354, 1409, 1434, 1459, 1474, 1480, 1487, 1493, 1573, 1816, 1824, 3068, 3089, 3131, 3143, 3158, 3185, 3206, 3657
Zero-point energy: 413 kJ/mol
Entropy at 298.15 K (vibrations below 60 cm^-1 counted as 60): 514.5 J/(mol K)
Rotational constants (GHz): 2.000, 0.242, 0.239

### CC(=O)OCOC(=O)NCCN, C6H12N2O4

24
CC(=O)OCOC(=O)NCCN
C 4.3418 -0.1402 -1.0056
C 3.2247 -1.1167 -0.8038
O 3.2208 -2.0313 -0.0261
O 2.1891 -0.8293 -1.6342
C 1.0444 -1.6508 -1.4912
O 0.2474 -1.1992 -0.4282
C -0.6428 -0.2096 -0.7525
O -0.8279 0.1942 -1.8765
N -1.2773 0.2043 0.3566
C -2.2629 1.2578 0.3282
C -3.3017 1.0061 1.4035
N -2.6373 0.8968 2.7024
H 4.6008 -0.0862 -2.0603
H 5.1989 -0.4447 -0.4165
H 4.0097 0.8492 -0.6970
H 0.5087 -1.5730 -2.4291
H 1.3405 -2.6618 -1.2385
H -1.0000 -0.1586 1.2525
H -2.7186 1.2735 -0.6592
H -1.7921 2.2330 0.4896
H -4.0581 1.7954 1.3584
H -3.7965 0.0569 1.1999
H -2.3452 1.8091 3.0282
H -3.2667 0.5252 3.3994

Harmonic vibrations (cm^-1): 15, 39, 46, 53, 80, 101, 106, 142, 194, 250, 279, 297, 354, 397, 476, 509, 568, 576, 618, 675, 711, 790, 824, 856, 900, 928, 998, 1006, 1015, 1064, 1074, 1108, 1110, 1186, 1194, 1204, 1235, 1271, 1304, 1336, 1354, 1399, 1408, 1432, 1457, 1480, 1487, 1492, 1511, 1519, 1557, 1662, 1803, 1818, 3009, 3015, 3067, 3092, 3121, 3128, 3142, 3183, 3203, 3510, 3599, 3636
Zero-point energy: 520 kJ/mol
Entropy at 298.15 K (vibrations below 60 cm^-1 counted as 60): 495.7 J/(mol K)
Rotational constants (GHz): 1.902, 0.366, 0.342